Effects of one substituent (computed, gas phase, 298.15 K, ±2 kJ/mol)

**Bond dissociation enthalpy**

substituent: molecule | product | bond dissociation enthalpy (kJ/mol)
2-furyl: COCC(N=O)c1ccco1 | COC[CH]c1ccco1 + [N]=O | 102.3
4-aminophenyl: COCC(N=O)c1ccc(N)cc1 | COC[CH]c1ccc(N)cc1 + [N]=O | 120.7
dihydroxyboryl: COCC(N=O)B(O)O | COC[CH]B(O)O + [N]=O | 136.7
nitro: COCC(N=O)[N+](=O)[O-] | COC[CH][N+](=O)[O-] + [N]=O | 142.2
dimethylphosphino: COCC(N=O)P(C)C | COC[CH]P(C)C + [N]=O | 154.0
cyanomethyl: COCC(CC#N)N=O | COC[CH]CC#N + [N]=O | 162.4
carboxymethyl: COCC(CC(=O)O)N=O | COC[CH]CC(=O)O + [N]=O | 163.2
H: COCCN=O | [CH2]COC + [N]=O | 167.9

substituent: molecule | product | bond dissociation enthalpy (kJ/mol)
ethynyl: C#CCC#CCCN | C#C[CH2] + [C]#CCCN | 461.8
cyano: N#CCC#CCCN | [CH2]C#N + [C]#CCCN | 476.6
mercapto: NCCC#CCS | [C]#CCCN + [CH2]S | 487.0
hydroxy: NCCC#CCO | [C]#CCCN + [CH2]O | 498.2
methoxycarbonyl: COC(=O)CC#CCCN | [CH2]C(=O)OC + [C]#CCCN | 499.3
ethyl: CCCC#CCCN | [CH2]CC + [C]#CCCN | 520.1
isopropyl: CC(C)CC#CCCN | [CH2]C(C)C + [C]#CCCN | 522.7
aminomethyl: NCCC#CCCN | [CH2]CN + [C]#CCCN | 523.7

**Deprotonation enthalpy**

substituent: molecule | product | deprotonation enthalpy (kJ/mol)
methylsulfonyl: CS(=O)(=O)C1CC(=O)N([N+](=O)[O-])C1 | CS(=O)(=O)C1[CH-]C(=O)N([N+](=O)[O-])C1 | 1390.5
formyl: O=CC1CC(=O)N([N+](=O)[O-])C1 | O=CC1[CH-]C(=O)N([N+](=O)[O-])C1 | 1424.6
acetoxy: CC(=O)OC1CC(=O)N([N+](=O)[O-])C1 | CC(=O)OC1[CH-]C(=O)N([N+](=O)[O-])C1 | 1426.9
acetamido: CC(=O)NC1CC(=O)N([N+](=O)[O-])C1 | CC(=O)NC1[CH-]C(=O)N([N+](=O)[O-])C1 | 1427.8
methoxycarbonyl: COC(=O)C1CC(=O)N([N+](=O)[O-])C1 | COC(=O)C1[CH-]C(=O)N([N+](=O)[O-])C1 | 1449.9
dimethylamino: CN(C)C1CC(=O)N([N+](=O)[O-])C1 | CN(C)C1[CH-]C(=O)N([N+](=O)[O-])C1 | 1456.2
tert-butyl: CC(C)(C)C1CC(=O)N([N+](=O)[O-])C1 | CC(C)(C)C1[CH-]C(=O)N([N+](=O)[O-])C1 | 1463.3
cyclopropyl: O=C1CC(C2CC2)CN1[N+](=O)[O-] | O=C1[CH-]C(C2CC2)CN1[N+](=O)[O-] | 1468.7